# Geometry and vibrations, computed (isolated molecules, Å, at the energy minimum)

## N#Cc1nnc(Cl)c(CS[C@@H]2CSC[C@H]3CC[C@H]32)n1, C12H13ClN4S2

32
N#Cc1nnc(Cl)c(CS[C@@H]2CSC[C@H]3CC[C@H]32)n1
H 0.7468 -0.0013 2.3073
H -2.8912 0.3010 -0.8035
Cl -1.4835 -1.3804 -4.3079
H -2.8853 0.2430 -2.5835
N -0.8938 -4.2504 1.9126
H 1.3698 2.3131 -0.6495
N -0.7722 -3.8473 -1.4619
N -1.7069 -1.9034 -0.4250
C -2.2982 0.0708 -1.6856
H 1.3090 1.1874 3.4765
C -1.3768 -2.0644 -2.7430
H 1.7245 -0.6569 -0.0168
H -0.4941 0.1178 0.3170
C -1.1074 2.1155 0.8104
C 1.7372 1.7000 1.4220
H -0.8548 3.1348 0.5186
C 2.1750 0.3185 -0.2046
C 2.9630 0.8446 1.0193
C -1.8068 -1.3314 -1.6113
C -1.1775 -3.1373 -0.4204
S -0.7630 1.8627 2.5854
C 0.8683 1.0682 2.4876
N -0.8894 -3.2822 -2.6679
C -0.3254 1.1335 -0.0472
S -0.8579 1.1752 -1.7839
H 3.2986 0.1068 1.7461
H 2.6977 0.2827 -1.1566
H 1.9339 2.7399 1.6782
H 3.8089 1.4634 0.7276
C -1.0233 -3.7672 0.8703
H -2.1817 1.9836 0.6910
C 1.1562 1.4599 -0.0013

Vibrational wavenumbers, cm⁻¹: 14, 21, 28, 68, 71, 79, 105, 143, 164, 187, 193, 216, 274, 286, 309, 320, 333, 377, 384, 402, 422, 448, 477, 506, 555, 587, 630, 666, 675, 715, 730, 748, 761, 772, 808, 821, 838, 872, 893, 907, 954, 970, 992, 993, 1017, 1050, 1070, 1084, 1113, 1128, 1142, 1160, 1193, 1212, 1224, 1238, 1243, 1248, 1254, 1263, 1269, 1279, 1292, 1296, 1338, 1358, 1375, 1385, 1389, 1460, 1482, 1488, 1489, 1503, 1545, 1554, 2298, 3041, 3045, 3051, 3056, 3062, 3068, 3084, 3087, 3107, 3109, 3119, 3134, 3156
Zero-point energy: 150.5 kcal/mol
Entropy at 298.15 K (vibrations below 60 cm^-1 counted as 60): 574.0 J/(mol K)
Rotational constants (GHz): 0.395, 0.207, 0.173

## CN[C@@]12CC[C@@]3(C(=O)O)O[C@@](C#N)(N(C)C)C[C@@]13CCN2, C14H22N4O3

43
CN[C@@]12CC[C@@]3(C(=O)O)O[C@@](C#N)(N(C)C)C[C@@]13CCN2
C 0.9127 0.0143 -1.5445
N 1.4977 1.3214 -1.8056
H 2.4659 -0.6198 -0.2111
C -0.2034 1.7010 3.5615
H -1.7836 -0.3143 4.2924
C 2.6331 1.3080 -2.7192
H 3.0148 2.3210 -2.8212
H -1.2410 2.0533 3.6337
N -3.2343 0.7582 1.8190
N 0.1717 -0.4858 -2.7052
H -0.7280 1.3417 -3.3438
C -0.6552 0.1149 1.8103
H 0.3440 2.3504 2.8820
H 0.7423 -0.5263 -3.5402
H 1.1018 0.9081 0.9821
O -0.4128 -1.2184 1.4375
H -0.3036 1.9562 0.6526
C -1.6507 -2.0752 -0.4472
N -0.1101 0.3130 3.1272
C -1.4180 0.6642 -1.3953
H -0.9184 -1.8831 -2.1999
H -1.7683 -0.0957 -3.4302
C 0.8882 -2.1053 -0.3909
C -0.9952 0.4067 -2.8528
H 2.3079 0.9884 -3.7092
O -2.5288 -2.4177 0.2904
H 2.4985 -1.4870 -1.7424
H 1.2929 -2.5984 0.4895
C 0.0407 0.9278 0.7229
H -0.6735 -1.5979 3.7657
H 1.7829 1.7356 -0.9280
H 0.6551 -2.8730 -1.1245
H -1.5367 1.7305 -1.2179
C -2.1305 0.4128 1.7865
C -0.7321 -0.5711 4.1113
C -0.3894 -1.3373 0.0212
H -2.3654 0.1882 -1.1507
H 0.2538 1.7782 4.5449
H -0.1836 -0.4774 5.0458
C -0.2504 0.1237 -0.5437
H 3.4553 0.6572 -2.4035
O -1.6838 -2.3261 -1.7638
C 1.8378 -1.0651 -0.9858

Vibrational wavenumbers, cm⁻¹: 58, 64, 74, 88, 100, 116, 129, 135, 175, 193, 205, 223, 231, 246, 248, 264, 267, 297, 312, 338, 350, 366, 379, 394, 444, 449, 455, 479, 530, 576, 603, 615, 636, 650, 659, 703, 729, 750, 753, 780, 796, 824, 862, 888, 922, 937, 946, 954, 981, 989, 1008, 1039, 1046, 1057, 1068, 1071, 1097, 1114, 1127, 1127, 1135, 1151, 1159, 1171, 1183, 1184, 1194, 1199, 1224, 1249, 1252, 1257, 1274, 1284, 1290, 1296, 1310, 1328, 1342, 1350, 1359, 1369, 1430, 1446, 1461, 1471, 1473, 1485, 1489, 1493, 1498, 1503, 1505, 1507, 1510, 1513, 1527, 1527, 1528, 1844, 2265, 2979, 2988, 2999, 3044, 3048, 3059, 3080, 3084, 3086, 3096, 3102, 3104, 3111, 3127, 3131, 3134, 3139, 3140, 3164, 3316, 3533, 3534
Zero-point energy: 230.1 kcal/mol
Entropy at 298.15 K (vibrations below 60 cm^-1 counted as 60): 592.1 J/(mol K)
Rotational constants (GHz): 0.500, 0.290, 0.243

## CN[C@@]12CC[C@@]3(C(=O)O)O[C@](C#N)(N(C)C)C[C@@]13CCN2, C14H22N4O3

43
CN[C@@]12CC[C@@]3(C(=O)O)O[C@](C#N)(N(C)C)C[C@@]13CCN2
N -1.2980 4.1465 -1.1745
C 1.0985 -0.4850 1.3595
C -1.1869 3.0047 -1.0262
C -1.1332 -0.0267 2.1623
C 0.6425 -1.3602 -0.8536
C -0.5020 1.3068 -3.3312
H 0.7023 1.9177 0.2800
H 2.3604 -2.4700 -0.1053
O -1.7731 1.0548 0.0972
H 2.5222 0.8870 0.9228
H 0.6046 -0.2304 3.4810
H 0.8556 -3.4146 -0.0926
H -1.5108 -0.9302 2.6350
N 2.4881 -0.0940 1.1667
C 1.2838 -2.4253 0.0549
H 1.5283 -2.3637 2.1295
C 0.2696 -0.2038 0.0942
H 1.1964 1.2402 -1.2762
C 3.3499 -0.3286 2.3188
O -3.0825 -1.2655 -0.4225
H -0.8398 0.7678 -4.2128
C -2.0807 -1.3464 0.2297
O -1.6528 -2.5160 0.7224
H 4.3428 0.0555 2.0983
H 0.5464 1.0658 -3.1768
N -1.3180 0.8767 -2.2022
C -2.7358 1.0507 -2.5233
H 3.4529 -1.3998 2.4923
H -0.5940 2.3830 -3.5311
H 2.9964 0.1361 3.2452
H -0.2227 -1.7368 -1.3933
H -1.7662 0.8000 2.4754
C 0.3422 0.1813 2.5072
H -2.9662 0.4247 -3.3822
H -3.3392 0.7223 -1.6856
C -0.9706 1.5298 -0.9594
C -1.2086 -0.1461 0.6202
H 1.3612 -1.0113 -1.5919
H -2.9692 2.0938 -2.7743
N 0.9543 -1.9416 1.4111
H 0.5964 1.2433 2.5216
H -0.7896 -2.3856 1.1847
C 0.4451 1.1931 -0.4952

Vibrational wavenumbers, cm⁻¹: 56, 61, 77, 96, 108, 114, 138, 146, 168, 205, 207, 219, 225, 236, 241, 269, 301, 311, 320, 343, 368, 374, 382, 422, 435, 447, 449, 480, 520, 589, 604, 612, 630, 638, 658, 704, 732, 754, 757, 784, 795, 826, 863, 889, 922, 937, 952, 973, 980, 1004, 1013, 1038, 1051, 1061, 1061, 1070, 1089, 1111, 1118, 1125, 1132, 1148, 1153, 1170, 1181, 1190, 1192, 1203, 1224, 1246, 1251, 1258, 1265, 1277, 1285, 1295, 1315, 1325, 1344, 1349, 1360, 1367, 1429, 1445, 1461, 1473, 1477, 1487, 1491, 1494, 1500, 1504, 1505, 1507, 1512, 1518, 1523, 1526, 1528, 1840, 2276, 2975, 2981, 2999, 3046, 3056, 3058, 3079, 3084, 3085, 3100, 3102, 3108, 3110, 3128, 3136, 3138, 3139, 3158, 3185, 3273, 3533, 3537
Zero-point energy: 230.3 kcal/mol
Entropy at 298.15 K (vibrations below 60 cm^-1 counted as 60): 587.9 J/(mol K)
Rotational constants (GHz): 0.501, 0.292, 0.249

## CN[C@@]12CC[C@]3(C(=O)O)O[C@@](C#N)(N(C)C)C[C@@]13CCN2, C14H22N4O3

43
CN[C@@]12CC[C@]3(C(=O)O)O[C@@](C#N)(N(C)C)C[C@@]13CCN2
O 0.8910 1.4633 -1.8166
C -0.0296 3.2020 1.4353
H 1.6740 -2.8202 -1.9834
C -1.9606 -0.1550 -1.5312
H -1.1058 -0.8039 2.2701
H -3.2377 1.5579 -0.9824
H -1.8193 -1.6130 0.8885
H 0.9434 -0.0989 1.9315
H 3.4254 -2.5915 -1.8724
C -2.8399 0.2182 1.5368
H 0.5786 4.0775 1.2175
O -0.0087 -1.6520 -0.7774
H -3.6094 -0.0030 0.7862
N 0.9656 -3.4112 1.9340
C -2.1811 1.3162 -1.0910
C -1.4203 1.5607 0.2687
N -2.3066 1.5654 1.4254
C 2.5057 -2.6883 -1.2996
H 2.5889 -3.5709 -0.6524
C 3.4482 -1.2456 0.3630
H -1.7716 1.9944 -1.8394
H 1.4919 0.6691 0.4203
H 0.6253 2.4153 1.8259
H 4.3527 -1.1872 -0.2375
O 0.5660 -0.3544 -3.0694
H 3.5641 -2.0622 1.0874
C 0.3942 0.3738 -1.9560
N 2.3167 -1.4590 -0.5329
C -1.5960 -0.6364 1.3122
C 0.8013 -0.0488 0.8552
H -3.0243 2.2696 1.3051
C 0.9534 -2.5562 1.1546
H -0.0933 2.8095 -0.5596
C -0.6353 0.2107 0.4223
H -0.7372 3.4585 2.2176
H 1.1640 0.1543 -3.6319
H -2.0406 -0.2953 -2.6066
H -2.6497 -0.8378 -1.0391
C -0.5571 -0.3588 -0.9896
C 1.0519 -1.4406 0.1692
H -3.2774 0.0549 2.5198
H 3.3379 -0.3101 0.9049
N -0.7388 2.8288 0.2168

Vibrational wavenumbers, cm⁻¹: 60, 79, 89, 98, 113, 118, 126, 143, 166, 182, 207, 228, 236, 240, 248, 274, 281, 287, 334, 343, 347, 381, 388, 405, 438, 451, 495, 511, 517, 554, 573, 593, 607, 628, 643, 645, 665, 705, 752, 782, 804, 825, 840, 858, 884, 895, 945, 951, 968, 986, 988, 1024, 1026, 1037, 1069, 1071, 1087, 1093, 1107, 1125, 1131, 1140, 1159, 1168, 1172, 1195, 1203, 1206, 1210, 1218, 1241, 1253, 1261, 1265, 1283, 1297, 1309, 1319, 1327, 1334, 1362, 1368, 1380, 1438, 1443, 1459, 1472, 1487, 1491, 1494, 1496, 1504, 1506, 1514, 1515, 1518, 1526, 1539, 1546, 1796, 2272, 2977, 2980, 2985, 2999, 3062, 3070, 3086, 3089, 3095, 3098, 3100, 3102, 3111, 3126, 3140, 3144, 3145, 3153, 3165, 3521, 3566, 3768
Zero-point energy: 229.9 kcal/mol
Entropy at 298.15 K (vibrations below 60 cm^-1 counted as 60): 587.0 J/(mol K)
Rotational constants (GHz): 0.502, 0.297, 0.262

## CN[C@@]12CC[C@]3(C(=O)O)O[C@@](C#N)(N(C)C)C[C@]13CCN2, C14H22N4O3

43
CN[C@@]12CC[C@]3(C(=O)O)O[C@@](C#N)(N(C)C)C[C@]13CCN2
N 1.3092 -1.0841 3.4749
H 0.5215 2.0115 0.7060
H -2.5246 -1.8071 1.2319
H -3.4047 1.1891 0.3718
H -0.9443 -2.7521 -0.3097
H -0.3546 0.9641 1.7801
C -1.8489 -0.1002 0.0155
C 0.3601 -1.0227 -0.4387
C 0.6154 -1.4734 -1.8751
O -0.2475 -1.9185 -2.5843
H 2.1581 2.2791 -0.3535
C 0.2852 0.9711 0.9049
O 1.6471 -0.8244 0.1518
H 3.2999 1.0282 -0.8695
N -2.3939 1.2025 0.3526
H -4.2663 -1.4146 -1.9460
H -2.6755 2.2189 -1.5266
H -1.6583 3.0585 -0.3485
H 4.2552 -0.5093 0.8634
C -0.5154 -2.0231 0.3761
C -0.4080 0.3158 -0.3137
H -4.4716 -0.4743 -0.4796
H 3.8168 -0.2238 2.5610
H 3.8489 2.3871 0.1178
C 3.9696 0.2534 1.5968
C 1.5836 0.1878 1.1760
H 0.1102 -2.5573 1.0884
C -1.9142 2.0825 -0.7600
C 1.4647 -0.5179 2.4791
C -3.8190 -1.1917 -0.9796
N -2.5070 -0.6088 -1.1977
N 2.7708 0.9876 1.1980
H 4.7869 0.9643 1.6923
C -1.6393 -1.2019 1.0533
O 1.8642 -1.3051 -2.3098
H 2.3803 -0.9975 -1.5483
H 0.1661 2.0663 -1.5093
H -1.3200 -0.8033 2.0141
H -1.9180 -1.2561 -1.7082
C -0.6670 1.3778 -1.3774
H -0.9172 0.9355 -2.3371
H -3.8219 -2.1131 -0.3856
C 3.0232 1.6991 -0.0474

Vibrational wavenumbers, cm⁻¹: 43, 46, 73, 77, 91, 126, 129, 141, 160, 172, 201, 208, 212, 240, 258, 279, 293, 319, 337, 366, 381, 402, 419, 432, 438, 450, 478, 485, 532, 555, 572, 587, 626, 658, 672, 706, 715, 740, 752, 781, 809, 821, 836, 847, 874, 900, 920, 936, 960, 962, 983, 1001, 1016, 1025, 1050, 1075, 1085, 1097, 1108, 1118, 1133, 1149, 1153, 1154, 1168, 1184, 1189, 1212, 1212, 1223, 1241, 1244, 1256, 1268, 1278, 1293, 1316, 1320, 1328, 1344, 1348, 1364, 1407, 1422, 1447, 1461, 1477, 1487, 1492, 1493, 1497, 1504, 1508, 1509, 1516, 1519, 1528, 1542, 1558, 1828, 2288, 2984, 2991, 2997, 3052, 3065, 3075, 3077, 3088, 3096, 3103, 3103, 3117, 3118, 3126, 3136, 3141, 3148, 3155, 3167, 3507, 3540, 3677
Zero-point energy: 230.0 kcal/mol
Entropy at 298.15 K (vibrations below 60 cm^-1 counted as 60): 592.5 J/(mol K)
Rotational constants (GHz): 0.508, 0.281, 0.259

## C=C[C@@H](O/C=C\CF)[N+](=O)[O-], C6H8FNO3

19
C=C[C@@H](O/C=C\CF)[N+](=O)[O-]
C 2.0203 -0.5702 -1.1368
H 0.6867 -2.0227 -0.2582
C 2.7207 0.4449 -0.6426
O -0.1537 -1.9106 -2.5518
N -0.3021 -0.9909 -1.7637
H -2.4750 -0.1975 2.2676
C -1.8635 1.6455 1.1955
C 0.6934 -0.9803 -0.5848
O 0.2607 -0.1149 0.3863
H 2.3701 -1.1624 -1.9706
H 2.3541 1.0251 0.1905
H -0.7016 -1.6330 1.4339
H -1.1319 1.9084 0.4375
C -1.7388 0.2172 1.5945
H 3.6774 0.7072 -1.0679
O -1.1274 -0.1045 -1.8305
C -0.7688 -0.5839 1.1696
H -2.8657 1.8585 0.8267
F -1.6548 2.4640 2.3047

Vibrational wavenumbers, cm⁻¹: 13, 41, 51, 78, 102, 131, 226, 249, 279, 345, 368, 478, 541, 580, 586, 660, 690, 787, 811, 903, 945, 976, 976, 1002, 1009, 1023, 1044, 1083, 1170, 1229, 1261, 1289, 1299, 1318, 1375, 1394, 1404, 1449, 1454, 1522, 1630, 1698, 1729, 3060, 3077, 3148, 3162, 3168, 3203, 3209, 3265
Zero-point energy: 89.3 kcal/mol
Entropy at 298.15 K (vibrations below 60 cm^-1 counted as 60): 449.5 J/(mol K)
Rotational constants (GHz): 1.708, 0.649, 0.547